Calculated conformers (gas phase, atoms numbered as in the SMILES, hydrogens last, ±0.004 eV)

**C[C@@H]1CC[C@H]([SiH3])C1=O**

{"conformer": "1", "shape": "differs in other angles", "energy_above_the_lowest_ev": 0.000}
{"conformer": "2", "shape": "differs in other angles", "energy_above_the_lowest_ev": 0.049}

**C[C@@H]1CC[C@@H](c2ccc(Cl)cc2)C1=O**

{"conformer": "1", "shape": "C4-C5-C6-C7 -4°", "energy_above_the_lowest_ev": 0.000}
{"conformer": "2", "shape": "C4-C5-C6-C7 6°", "energy_above_the_lowest_ev": 0.056}
{"conformer": "3", "shape": "C4-C5-C6-C7 110°", "energy_above_the_lowest_ev": 0.085}

**C[C@@H]1CC[C@H](c2ccc(F)cc2)C1=O**

{"conformer": "1", "shape": "C4-C5-C6-C7 -7°", "energy_above_the_lowest_ev": 0.000}
{"conformer": "2", "shape": "C4-C5-C6-C7 -178°", "energy_above_the_lowest_ev": 0.018}
{"conformer": "3", "shape": "C4-C5-C6-C7 72°", "energy_above_the_lowest_ev": 0.029}

**C[C@@H]1CCCC1=O**

{"conformer": "1", "shape": "differs in other angles", "energy_above_the_lowest_ev": 0.000}
{"conformer": "2", "shape": "differs in other angles", "energy_above_the_lowest_ev": 0.039}

**CC[C@@H]1CC[C@@H](B(O)O)C1=O**

{"conformer": "1", "shape": "C1-C2-C3-C4 -177°; C5-C6-B7-O8 -26°; C6-B7-O8-H23 -178°; C6-B7-O9-H24 -6°; hydrogen bond O9-H···O11 2.00 Å", "energy_above_the_lowest_ev": 0.000}
{"conformer": "2", "shape": "C1-C2-C3-C4 -73°; C5-C6-B7-O8 -24°; C6-B7-O8-H23 -178°; C6-B7-O9-H24 -5°; hydrogen bond O9-H···O11 2.02 Å", "energy_above_the_lowest_ev": 0.004}
{"conformer": "3", "shape": "C1-C2-C3-C4 55°; C5-C6-B7-O8 159°; C6-B7-O8-H23 -5°; C6-B7-O9-H24 -179°; hydrogen bond O8-H···O11 2.06 Å", "energy_above_the_lowest_ev": 0.045}
{"conformer": "4", "shape": "C1-C2-C3-C4 -65°; C5-C6-B7-O8 45°; C6-B7-O8-H23 177°; C6-B7-O9-H24 -176°", "energy_above_the_lowest_ev": 0.274}

**CC[C@@H]1CC[C@H](B(O)O)C1=O**

{"conformer": "1", "shape": "C1-C2-C3-C4 -65°; C5-C6-B7-O8 -156°; C6-B7-O8-H23 6°; C6-B7-O9-H24 178°; hydrogen bond O8-H···O11 2.01 Å", "energy_above_the_lowest_ev": 0.000}
{"conformer": "2", "shape": "C1-C2-C3-C4 -164°; C5-C6-B7-O8 -155°; C6-B7-O8-H23 6°; C6-B7-O9-H24 178°; hydrogen bond O8-H···O11 1.99 Å", "energy_above_the_lowest_ev": 0.026}
{"conformer": "3", "shape": "C1-C2-C3-C4 -72°; C5-C6-B7-O8 30°; C6-B7-O8-H23 179°; C6-B7-O9-H24 5°; hydrogen bond O9-H···O11 1.95 Å", "energy_above_the_lowest_ev": 0.028}
{"conformer": "4", "shape": "C1-C2-C3-C4 -176°; C5-C6-B7-O8 -48°; C6-B7-O8-H23 -178°; C6-B7-O9-H24 176°", "energy_above_the_lowest_ev": 0.355}